Computed geometry (gas phase, Å, at the energy minimum)

15
C5H6F4
H -2.451 -0.603 -0.204
H -1.424 -0.439 1.242
C -0.798 0.909 -0.324
C -1.450 -0.386 0.158
H -0.470 -1.508 -1.476
F 2.047 1.528 0.691
F -0.823 1.980 0.533
H 0.175 -1.953 0.113
H 1.099 0.404 -1.415
C 1.513 0.307 0.634
C 0.546 0.175 -0.508
F 0.955 0.055 1.825
F 2.525 -0.562 0.489
C -0.259 -1.149 -0.473
H -1.185 1.242 -1.286
SMILES: F[C@@H]1CC[C@@H]1C(F)(F)F

17
C6H9FO
O -1.166 0.602 1.365
C -2.205 0.590 0.382
H -1.473 -1.417 0.843
C -1.195 -0.463 0.410
H -2.134 1.372 -0.364
H 0.116 1.724 -0.570
H -0.449 -1.035 -1.489
H 2.756 0.581 0.076
C 0.665 0.817 -0.806
C 1.231 -1.069 -0.012
H 1.083 0.891 -1.807
C 1.706 0.358 0.243
F 1.117 -1.901 1.082
H 1.400 0.675 1.237
H -3.196 0.390 0.769
H 1.829 -1.591 -0.759
C -0.084 -0.523 -0.599
SMILES: F[C@@H]1CC[C@@H]1[C@@H]1CO1